# Computed bond lengths and angles (isolated molecules, atoms numbered as in the SMILES, hydrogens last)

## C#CC[C@H](CP(C)C)OC(C)=O

bond: length (Å)
C1#C2: 1.205
C2-C3: 1.460
C3-C4: 1.521
C4-C5: 1.519
C5-P6: 1.850
P6-C7: 1.835
P6-C8: 1.836
C4-O9: 1.442
O9-C10: 1.346
C10-C11: 1.499
C10=O12: 1.205
C1-H13: 1.061
C3-H14: 1.091
C3-H15: 1.091
C4-H16: 1.090
C5-H17: 1.092
C5-H18: 1.093
C7-H19: 1.091
C7-H20: 1.089
C7-H21: 1.089
C8-H22: 1.091
C8-H23: 1.089
C8-H24: 1.090
C11-H25: 1.084
C11-H26: 1.088
C11-H27: 1.088

angle: value (degrees)
C1-C2-C3: 178.7
C2-C3-C4: 112.5
C3-C4-C5: 112.5
C3-C4-O9: 105.9
C5-C4-O9: 109.8
C4-C5-P6: 112.7
C5-P6-C7: 98.0
C5-P6-C8: 99.1
C7-P6-C8: 99.2
C4-O9-C10: 115.9
O9-C10-C11: 110.7
O9-C10-O12: 123.7
C11-C10-O12: 125.6

## C#CC[C@H](CSC)OC(C)=O

bond: length (Å)
C1#C2: 1.205
C2-C3: 1.460
C3-C4: 1.525
C4-C5: 1.520
C5-S6: 1.800
S6-C7: 1.801
C4-O8: 1.430
O8-C9: 1.351
C9-C10: 1.497
C9=O11: 1.203
C1-H12: 1.061
C3-H13: 1.092
C3-H14: 1.091
C4-H15: 1.088
C5-H16: 1.091
C5-H17: 1.092
C7-H18: 1.087
C7-H19: 1.087
C7-H20: 1.089
C10-H21: 1.084
C10-H22: 1.087
C10-H23: 1.089

angle: value (degrees)
C1-C2-C3: 178.6
C2-C3-C4: 112.3
C3-C4-C5: 110.8
C3-C4-O8: 107.1
C5-C4-O8: 109.0
C4-C5-S6: 115.1
C5-S6-C7: 100.0
C4-O8-C9: 117.2
O8-C9-C10: 110.2
O8-C9-O11: 124.2
C10-C9-O11: 125.5

## C#CC[C@H](OC(C)=O)C(C)(C)C

bond: length (Å)
C1#C2: 1.205
C2-C3: 1.461
C3-C4: 1.527
C4-O5: 1.439
O5-C6: 1.350
C6-C7: 1.499
C6=O8: 1.203
C4-C9: 1.535
C9-C10: 1.529
C9-C11: 1.528
C9-C12: 1.527
C1-H13: 1.061
C3-H14: 1.090
C3-H15: 1.089
C4-H16: 1.090
C7-H17: 1.088
C7-H18: 1.084
C7-H19: 1.088
C10-H20: 1.090
C10-H21: 1.089
C10-H22: 1.090
C11-H23: 1.089
C11-H24: 1.090
C11-H25: 1.091
C12-H26: 1.089
C12-H27: 1.090
C12-H28: 1.090

angle: value (degrees)
C1-C2-C3: 178.0
C2-C3-C4: 111.1
C3-C4-O5: 105.9
C3-C4-C9: 115.3
O5-C4-C9: 109.2
C4-O5-C6: 117.5
O5-C6-C7: 110.1
O5-C6-O8: 124.4
C7-C6-O8: 125.5
C4-C9-C10: 108.2
C4-C9-C11: 109.1
C4-C9-C12: 111.7
C10-C9-C11: 108.6
C10-C9-C12: 109.3

## C#CC[C@H](OC(C)=O)C(F)(F)F

bond: length (Å)
C1#C2: 1.204
C2-C3: 1.459
C3-C4: 1.522
C4-O5: 1.418
O5-C6: 1.364
C6-C7: 1.495
C6=O8: 1.198
C4-C9: 1.518
C9-F10: 1.331
C9-F11: 1.338
C9-F12: 1.335
C1-H13: 1.062
C3-H14: 1.090
C3-H15: 1.090
C4-H16: 1.089
C7-H17: 1.084
C7-H18: 1.088
C7-H19: 1.087

angle: value (degrees)
C1-C2-C3: 178.6
C2-C3-C4: 110.8
C3-C4-O5: 109.0
C3-C4-C9: 111.5
O5-C4-C9: 107.3
C4-O5-C6: 116.6
O5-C6-C7: 110.0
O5-C6-O8: 123.6
C7-C6-O8: 126.4
C4-C9-F10: 111.2
C4-C9-F11: 110.1
C4-C9-F12: 112.2
F10-C9-F11: 107.9
F10-C9-F12: 107.7

## C#CC[C@H](OC(C)=O)OC(F)(F)F

bond: length (Å)
C1#C2: 1.204
C2-C3: 1.459
C3-C4: 1.515
C4-O5: 1.407
O5-C6: 1.368
C6-C7: 1.495
C6=O8: 1.198
C4-O9: 1.421
O9-C10: 1.347
C10-F11: 1.333
C10-F12: 1.333
C10-F13: 1.319
C1-H14: 1.062
C3-H15: 1.089
C3-H16: 1.090
C4-H17: 1.087
C7-H18: 1.087
C7-H19: 1.088
C7-H20: 1.084

angle: value (degrees)
C1-C2-C3: 178.5
C2-C3-C4: 111.1
C3-C4-O5: 108.7
C3-C4-O9: 105.6
O5-C4-O9: 109.1
C4-O5-C6: 117.1
O5-C6-C7: 109.9
O5-C6-O8: 123.6
C7-C6-O8: 126.5
C4-O9-C10: 116.6
O9-C10-F11: 112.3
O9-C10-F12: 112.7
O9-C10-F13: 107.7
F11-C10-F12: 107.1

## C#CC[C@H](OC(C)=O)Oc1ccccc1

bond: length (Å)
C1#C2: 1.204
C2-C3: 1.459
C3-C4: 1.518
C4-O5: 1.427
O5-C6: 1.355
C6-C7: 1.497
C6=O8: 1.202
C4-O9: 1.390
O9-C10: 1.375
C10:C11: 1.393
C11:C12: 1.386
C12:C13: 1.393
C13:C14: 1.387
C14:C15: 1.395
C15:C10: 1.390
C1-H16: 1.061
C3-H17: 1.090
C3-H18: 1.089
C4-H19: 1.088
C7-H20: 1.087
C7-H21: 1.084
C7-H22: 1.089
C11-H23: 1.080
C12-H24: 1.081
C13-H25: 1.080
C14-H26: 1.081
C15-H27: 1.080

angle: value (degrees)
C1-C2-C3: 178.4
C2-C3-C4: 111.7
C3-C4-O5: 108.5
C3-C4-O9: 106.1
O5-C4-O9: 108.5
C4-O5-C6: 118.1
O5-C6-C7: 110.1
O5-C6-O8: 124.1
C7-C6-O8: 125.7
C4-O9-C10: 118.8
O9-C10-C11: 114.8
O9-C10-C15: 124.6
C11-C10-C15: 120.6
C10-C11-C12: 119.8